## Computed conformers of CN(C)c1ccc(S)c(-c2ccccc2)c1 (isolated molecules, atoms numbered as in the SMILES, hydrogens last, machine-learned potential, ±0.1 kcal/mol)

conformer  shape                                                     relative energy (kcal/mol)
1          C1-N2-C4-C5 163°; C6-C7-S8-H25 158°; C7-C9-C10-C11 122°   0.00
2          C1-N2-C4-C5 163°; C6-C7-S8-H25 -12°; C7-C9-C10-C11 -125°  0.23
3          C1-N2-C4-C5 46°; C6-C7-S8-H25 163°; C7-C9-C10-C11 -61°    0.27